## Effects of one substituent, calculated (isolated molecules, 298.15 K, machine-learned potential, ±0.6 kcal/mol)

### Bond dissociation enthalpy

substituent      molecule                         product                                  bond dissociation enthalpy (kcal/mol)
methylsulfonyl   COC(NC(=O)c1ccccc1)S(C)(=O)=O    COC(NC(=O)c1[c]cccc1)S(C)(=O)=O + [H]    110.1
isopropyl        COC(NC(=O)c1ccccc1)C(C)C         COC(NC(=O)c1[c]cccc1)C(C)C + [H]         110.6
vinyl            C=CC(NC(=O)c1ccccc1)OC           C=CC(NC(=O)c1[c]cccc1)OC + [H]           110.8
dimethylamino    COC(NC(=O)c1ccccc1)N(C)C         COC(NC(=O)c1[c]cccc1)N(C)C + [H]         110.9
hydroxymethyl    COC(CO)NC(=O)c1ccccc1            COC(CO)NC(=O)c1[c]cccc1 + [H]            111.0
methoxycarbonyl  COC(=O)C(NC(=O)c1ccccc1)OC       COC(=O)C(NC(=O)c1[c]cccc1)OC + [H]       111.0
formyl           COC(C=O)NC(=O)c1ccccc1           COC(C=O)NC(=O)c1[c]cccc1 + [H]           111.2
carboxy          COC(NC(=O)c1ccccc1)C(=O)O        COC(NC(=O)c1[c]cccc1)C(=O)O + [H]        111.5
nitro            COC(NC(=O)c1ccccc1)[N+](=O)[O-]  COC(NC(=O)c1[c]cccc1)[N+](=O)[O-] + [H]  111.5
acetamido        COC(NC(C)=O)NC(=O)c1ccccc1       COC(NC(C)=O)NC(=O)c1[c]cccc1 + [H]       111.8
aminomethyl      COC(CN)NC(=O)c1ccccc1            COC(CN)NC(=O)c1[c]cccc1 + [H]            112.9
mercapto         COC(S)NC(=O)c1ccccc1             COC(S)NC(=O)c1[c]cccc1 + [H]             113.2

substituent       molecule                        product                                  bond dissociation enthalpy (kcal/mol)
H                 Cc1ccc(CC(N)C#N)cc1             Cc1ccc([CH]C(N)C#N)cc1 + [H]             91.0
tert-butyl        Cc1ccc(CC(N)(C#N)C(C)(C)C)cc1   Cc1ccc([CH]C(N)(C#N)C(C)(C)C)cc1 + [H]   91.0
allyl             C=CCC(N)(C#N)Cc1ccc(C)cc1       C=CCC(N)(C#N)[CH]c1ccc(C)cc1 + [H]       91.0
chloromethyl      Cc1ccc(CC(N)(C#N)CCl)cc1        Cc1ccc([CH]C(N)(C#N)CCl)cc1 + [H]        91.8
trifluoromethoxy  Cc1ccc(CC(N)(C#N)OC(F)(F)F)cc1  Cc1ccc([CH]C(N)(C#N)OC(F)(F)F)cc1 + [H]  91.9
methoxymethyl     COCC(N)(C#N)Cc1ccc(C)cc1        COCC(N)(C#N)[CH]c1ccc(C)cc1 + [H]        91.9
phenyl            Cc1ccc(CC(N)(C#N)c2ccccc2)cc1   Cc1ccc([CH]C(N)(C#N)c2ccccc2)cc1 + [H]   93.3

### Proton affinity

substituent      molecule               product                    proton affinity (kcal/mol)
bromo            Sc1cc(Br)n[nH]1        Sc1cc(Br)[nH+][nH]1        209.1
acetyl           CC(=O)c1cc(S)[nH]n1    CC(=O)c1cc(S)[nH][nH+]1    210.7
hydroxy          Oc1cc(S)[nH]n1         Oc1cc(S)[nH][nH+]1         212.8
methoxycarbonyl  COC(=O)c1cc(S)[nH]n1   COC(=O)c1cc(S)[nH][nH+]1   214.0
vinyl            C=Cc1cc(S)[nH]n1       C=Cc1cc(S)[nH][nH+]1       216.0
methyl           Cc1cc(S)[nH]n1         Cc1cc(S)[nH][nH+]1         217.4
ethyl            CCc1cc(S)[nH]n1        CCc1cc(S)[nH][nH+]1        218.4
cyclopropyl      Sc1cc(C2CC2)n[nH]1     Sc1cc(C2CC2)[nH+][nH]1     219.0
hydroxymethyl    OCc1cc(S)[nH]n1        OCc1cc(S)[nH][nH+]1        219.2
isopropyl        CC(C)c1cc(S)[nH]n1     CC(C)c1cc(S)[nH][nH+]1     219.6
tert-butyl       CC(C)(C)c1cc(S)[nH]n1  CC(C)(C)c1cc(S)[nH][nH+]1  220.6
aminomethyl      NCc1cc(S)[nH]n1        NCc1cc(S)[nH][nH+]1        223.3